Conformers (calculated, isolated molecules, atoms numbered as in the SMILES, hydrogens last, machine-learned potential, ±0.1 kcal/mol):

CN(C)/C=C\C=C\C=O:

| conformer | shape | relative energy (kcal/mol) |
| --- | --- | --- |
| 1 | C1-N2-C4-C5 4°; C4-C5-C6-C7 -180°; C6-C7-C8-O9 -179° | 0.00 |
| 2 | C1-N2-C4-C5 -2°; C4-C5-C6-C7 -180°; C6-C7-C8-O9 -1° | 1.10 |
| 3 | C1-N2-C4-C5 -175°; C4-C5-C6-C7 25°; C6-C7-C8-O9 180° | 3.11 |
| 4 | C1-N2-C4-C5 176°; C4-C5-C6-C7 -26°; C6-C7-C8-O9 -8° | 5.39 |

O=C(Oc1nscc1Br)O[C@H]1CNCCCS1:

| conformer | shape | relative energy (kcal/mol) |
| --- | --- | --- |
| 1 | O1-C2-O3-C4 -12°; C2-O3-C4-N5 112°; O1-C2-O10-C11 4°; C2-O10-C11-C12 83° | 0.00 |
| 2 | O1-C2-O3-C4 5°; C2-O3-C4-N5 -110°; O1-C2-O10-C11 2°; C2-O10-C11-C12 -70° | 0.49 |
| 3 | O1-C2-O3-C4 -6°; C2-O3-C4-N5 109°; O1-C2-O10-C11 1°; C2-O10-C11-C12 88° | 0.57 |
| 4 | O1-C2-O3-C4 3°; C2-O3-C4-N5 -107°; O1-C2-O10-C11 1°; C2-O10-C11-C12 91° | 0.64 |
| 5 | O1-C2-O3-C4 -165°; C2-O3-C4-N5 54°; O1-C2-O10-C11 10°; C2-O10-C11-C12 79° | 1.12 |

CC(=O)Oc1cc2cccc([N+](=O)[O-])c2[nH]1:

| conformer | shape | relative energy (kcal/mol) |
| --- | --- | --- |
| 1 | C1-C2-O4-C5 180°; C2-O4-C5-C6 2°; C10-C11-N12-O13 -179°; hydrogen bond N16-H···O13 2.16 Å | 0.00 |
| 2 | C1-C2-O4-C5 180°; C2-O4-C5-C6 -179°; C10-C11-N12-O13 180°; hydrogen bond N16-H···O3 2.07 Å | 0.22 |
| 3 | C1-C2-O4-C5 0°; C2-O4-C5-C6 88°; C10-C11-N12-O13 180°; hydrogen bond N16-H···O13 2.16 Å | 4.68 |

FC(F)(F)CC#CCC1CC1:

| conformer | shape | relative energy (kcal/mol) |
| --- | --- | --- |
| 1 | F1-C2-C5-C6 -180°; C7-C8-C9-C10 36° | 0.00 |
| 2 | F1-C2-C5-C6 -180°; C7-C8-C9-C10 35° | 0.39 |
| 3 | F1-C2-C5-C6 -60°; C7-C8-C9-C10 -84° | 0.55 |
| 4 | F1-C2-C5-C6 61°; C7-C8-C9-C10 154° | 0.57 |
| 5 | F1-C2-C5-C6 61°; C7-C8-C9-C10 153° | 0.61 |